## Conformers of CN[C@H]1[C@H]([Si](C)(C)C)C[C@H]2O[C@]21C#Cc1cnnnc1N (calculated, isolated molecules, atoms numbered as in the SMILES, hydrogens last, from a machine-learned potential, ±0.1 kcal/mol)

conformer	shape	relative energy (kcal/mol)
1	C1-N2-C3-C4 -71°; C3-C4-Si5-C6 -164°; N19-C20-N21-H41 -169°	0.00
2	C1-N2-C3-C4 173°; C3-C4-Si5-C6 -61°; N19-C20-N21-H41 168°	0.69
3	C1-N2-C3-C4 153°; C3-C4-Si5-C6 -62°; N19-C20-N21-H41 -170°	1.25
4	C1-N2-C3-C4 149°; C3-C4-Si5-C6 -60°; N19-C20-N21-H41 -5°	1.33
5	C1-N2-C3-C4 164°; C3-C4-Si5-C6 60°; N19-C20-N21-H41 -11°	2.06